# Calculated vibrations (isolated molecules, harmonic)

## CSc1nnc(/C=N/OB(O)OCO)s1, C5H8BN3O4S2

Harmonic vibrations (cm^-1): 23, 31, 43, 64, 83, 108, 126, 152, 167, 182, 205, 234, 257, 276, 314, 394, 410, 428, 487, 519, 551, 575, 616, 619, 622, 666, 675, 699, 732, 780, 856, 961, 971, 986, 998, 1070, 1071, 1088, 1112, 1130, 1136, 1263, 1299, 1328, 1358, 1380, 1402, 1413, 1441, 1464, 1482, 1494, 1506, 1542, 1659, 3054, 3066, 3152, 3168, 3173, 3174, 3752, 3891
Zero-point energy: 4.270 eV
Entropy at 298.15 K (vibrations below 60 cm^-1 counted as 60): 537.7 J/(mol K)
Rotational constants (GHz): 1.351, 0.194, 0.171

## C/C=C/C=C/C=C\Cc1ccccc1, C14H16

Harmonic vibrations (cm^-1): 13, 20, 68, 78, 85, 143, 177, 182, 234, 258, 286, 310, 370, 411, 423, 458, 480, 523, 588, 628, 635, 710, 746, 756, 800, 843, 859, 884, 922, 932, 942, 951, 988, 991, 1003, 1007, 1019, 1022, 1050, 1063, 1097, 1107, 1136, 1172, 1181, 1199, 1212, 1223, 1248, 1280, 1306, 1327, 1334, 1337, 1341, 1366, 1417, 1444, 1484, 1488, 1491, 1500, 1532, 1632, 1636, 1652, 1688, 1701, 3030, 3044, 3090, 3091, 3118, 3135, 3139, 3143, 3145, 3159, 3166, 3170, 3172, 3185, 3194, 3206
Zero-point energy: 6.979 eV
Entropy at 298.15 K (vibrations below 60 cm^-1 counted as 60): 496.3 J/(mol K)
Rotational constants (GHz): 1.612, 0.219, 0.203

## CC(=O)OC[C@H](O)[C@H](O)CO, C6H12O5

Harmonic vibrations (cm^-1): 32, 44, 63, 90, 127, 136, 186, 233, 250, 261, 299, 368, 404, 436, 450, 465, 501, 550, 609, 636, 716, 840, 899, 927, 966, 1020, 1052, 1075, 1082, 1105, 1129, 1141, 1166, 1230, 1250, 1277, 1284, 1314, 1323, 1362, 1378, 1400, 1407, 1428, 1454, 1479, 1487, 1488, 1505, 1519, 1776, 2993, 3021, 3033, 3068, 3086, 3105, 3144, 3162, 3186, 3750, 3806, 3870
Zero-point energy: 5.198 eV
Entropy at 298.15 K (vibrations below 60 cm^-1 counted as 60): 467.4 J/(mol K)
Rotational constants (GHz): 2.083, 0.556, 0.541

## CC(=O)OC[C@H](O)[C@@H](O)CO, C6H12O5

Harmonic vibrations (cm^-1): 67, 73, 88, 110, 164, 216, 220, 257, 261, 280, 343, 375, 429, 458, 504, 583, 609, 647, 677, 732, 788, 813, 861, 920, 972, 986, 997, 1043, 1073, 1102, 1120, 1129, 1155, 1234, 1247, 1298, 1310, 1337, 1368, 1377, 1390, 1404, 1429, 1436, 1469, 1478, 1480, 1487, 1491, 1513, 1776, 3021, 3031, 3050, 3067, 3072, 3109, 3138, 3146, 3184, 3649, 3715, 3749
Zero-point energy: 5.239 eV
Entropy at 298.15 K (vibrations below 60 cm^-1 counted as 60): 444.0 J/(mol K)
Rotational constants (GHz): 1.922, 0.745, 0.701

## C#CCCC(=O)O/N=C/CC(=O)O, C8H9NO4

Harmonic vibrations (cm^-1): 22, 29, 38, 48, 69, 78, 107, 145, 192, 251, 270, 328, 338, 368, 447, 499, 520, 572, 590, 642, 647, 654, 658, 736, 785, 878, 899, 943, 960, 980, 1000, 1044, 1081, 1126, 1158, 1167, 1196, 1233, 1298, 1312, 1319, 1356, 1410, 1426, 1454, 1470, 1487, 1700, 1821, 1843, 2179, 3056, 3064, 3073, 3101, 3121, 3125, 3154, 3465, 3770
Zero-point energy: 4.445 eV
Entropy at 298.15 K (vibrations below 60 cm^-1 counted as 60): 506.6 J/(mol K)
Rotational constants (GHz): 3.143, 0.215, 0.207

## OCC[C@]1(CO)C[C@H]1Oc1ccccc1, C12H16O3

Harmonic vibrations (cm^-1): 35, 50, 58, 92, 119, 171, 193, 223, 249, 250, 284, 322, 342, 382, 420, 430, 462, 511, 523, 583, 622, 651, 698, 704, 720, 766, 798, 836, 857, 880, 904, 924, 932, 955, 980, 998, 1002, 1015, 1029, 1045, 1057, 1066, 1095, 1104, 1106, 1124, 1168, 1172, 1190, 1207, 1227, 1250, 1274, 1303, 1328, 1356, 1359, 1381, 1388, 1405, 1425, 1431, 1463, 1474, 1490, 1492, 1508, 1510, 1531, 1638, 1652, 2991, 3012, 3061, 3063, 3091, 3119, 3133, 3135, 3185, 3192, 3205, 3212, 3217, 3229, 3702, 3828
Zero-point energy: 7.164 eV
Entropy at 298.15 K (vibrations below 60 cm^-1 counted as 60): 494.6 J/(mol K)
Rotational constants (GHz): 1.217, 0.320, 0.303